Computed heats of reaction (gas phase, 298.15 K, from a machine-learned potential, ±3 kJ/mol):

reaction: type, reaction enthalpy (kJ/mol), ΔG (kJ/mol), log10 K
Nc1c[nH]c2cc(CO)ccc12 + chlorine (ClCl) -> Nc1c[nH]c2cc(C(O)Cl)ccc12 + hydrogen chloride (Cl): chlorination of a saturated carbon, -141, -137, 23.9
Nc1c[nH]c2cc(CO)ccc12 + nitric acid (O[N+](=O)[O-]) -> Nc1c[nH]c2cc(CO)c([N+](=O)[O-])cc12 + water (O): nitration of the aromatic ring with nitric acid, -134, -123, 21.5
CP(C)C(Cl)CCc1ccc(C(F)(F)F)cc1 + water (O) -> CP(C)C(O)CCc1ccc(C(F)(F)F)cc1 + hydrogen chloride (Cl): exchange of chlorine for hydroxyl, 31, 31, -5.5
CP(C)C(Cl)CCc1ccc(C(F)(F)F)cc1 + chlorine (ClCl) -> CP(C)C(Cl)CCc1ccc(C(F)(F)F)c(Cl)c1 + hydrogen chloride (Cl): chlorination of the aromatic ring, -110, -106, 18.5
C=CC1CCC(C)C1 + water (O) -> CC1CCC(CCO)C1: addition of water to the C=C bond, -33, 13, -2.3
C=CC1CCC(C)C1 + hydrogen chloride (Cl) -> CC1CCC(CCCl)C1: addition of hydrogen chloride to the C=C bond, -62, -17, 3.0